**Geometry (computed, isolated molecules, Å, at the energy minimum)**

CS(=O)(=O)CC(=O)OC(=O)CF, C5H7FO5S:

19
CS(=O)(=O)CC(=O)OC(=O)CF C5H7FO5S
C -0.6493 1.3435 -0.9204
H -1.3611 -0.6714 1.1974
H 2.7828 -2.2379 0.5722
O 3.1913 -0.9926 -1.6585
H -1.5830 1.3192 -1.4744
C 2.2350 -0.8961 -0.9624
O 0.1658 1.6354 1.5492
C -1.9915 0.2104 1.2620
O -0.4092 -0.9926 -1.3933
F 0.9877 -1.4461 1.0115
S -1.0548 1.6318 0.8067
C 1.8652 -1.9335 0.0751
O -1.9184 2.7721 0.8136
H 1.4123 -2.7811 -0.4347
H -0.0529 2.2107 -1.1956
O 1.4389 0.2429 -1.0213
H -2.2966 0.3900 2.2905
H -2.8608 0.1334 0.6156
C 0.0986 0.0618 -1.1332

Rotational constants (GHz): 1.670, 0.525, 0.497

C=C[C@@H](N=C=O)C1CC1, C7H9NO:

18
C=C[C@@H](N=C=O)C1CC1 C7H9NO
H -0.0078 -0.0455 -2.5064
C 1.0428 -1.4494 -1.1436
C -1.6303 1.8131 1.4776
N 0.8493 0.5306 1.4179
H -0.7450 -1.4203 0.1664
C -0.1463 -0.9364 -1.9110
C 0.1261 0.5876 0.1596
C 1.6704 -0.2384 1.8499
H -1.0565 1.7264 2.3889
O 2.4697 -0.9072 2.3829
C -1.1744 1.3166 0.3318
H -0.8353 -1.6560 -2.3242
H -1.7564 1.4084 -0.5775
H 1.9676 -0.8963 -1.2281
H -2.5841 2.3172 1.5210
C -0.0922 -0.7871 -0.4197
H 1.1593 -2.5163 -1.0381
H 0.7434 1.1531 -0.5474

Rotational constants (GHz): 1.730, 1.573, 0.866

O/N=C/C[C@@]1(O)CCCS1, C6H11NO2S:

21
O/N=C/C[C@@]1(O)CCCS1 C6H11NO2S
H -0.8554 0.4669 1.8507
H -1.8247 -2.5065 -0.5989
H -0.2424 4.2390 -1.2820
C 0.3414 -2.3925 -0.6384
O -0.3975 4.0593 -0.3522
C 0.0021 0.8521 1.2971
H -1.1613 -2.2709 -2.2227
C -1.0362 -2.0207 -1.1723
H 0.8627 0.8263 1.9735
N -0.0750 2.7028 -0.2415
H -0.1264 -1.7689 1.3719
H 1.2245 1.2129 -0.9542
H 1.5875 -1.5632 0.9579
O 1.4391 0.3474 -0.5852
H 0.3933 -3.4517 -0.3880
H 1.1016 -2.1756 -1.3875
S -1.1858 -0.2137 -0.9707
H -0.6397 2.9583 1.7061
C -0.2728 2.2781 0.9410
C 0.5696 -1.5035 0.5736
C 0.2954 -0.0760 0.1219

Rotational constants (GHz): 2.396, 0.720, 0.653

O/N=C\C[C@@]1(O)CCCS1, C6H11NO2S:

21
O/N=C\C[C@@]1(O)CCCS1 C6H11NO2S
H 0.3637 -1.4787 -1.5325
C -2.0495 -0.1930 1.4083
O 0.9949 0.4768 1.0319
H 0.8555 2.1216 -2.5359
H 2.3312 0.8172 -1.1569
C 1.6515 0.2318 -1.7743
S -0.7119 1.2072 -0.9458
C 0.1206 -0.0828 0.0835
H 0.0443 0.6793 -3.1647
H -0.4398 -1.5924 1.4883
C -0.9419 -0.9646 0.7508
H -1.3874 -1.5998 -0.0123
H 1.7110 -1.4482 -0.3729
N -2.0444 0.3496 2.5627
O -0.7991 0.1677 3.2071
H 0.4988 0.6760 1.8344
H -0.9437 0.5976 4.0532
H -2.9828 -0.0511 0.8795
H 2.2171 -0.1971 -2.6009
C 0.9916 -0.8348 -0.9143
C 0.5204 1.1177 -2.2892

Rotational constants (GHz): 2.373, 0.764, 0.692

C=CCOC(=O)[C@@H](N)Cl, C5H8ClNO2:

17
C=CCOC(=O)[C@@H](N)Cl C5H8ClNO2
C -0.0184 -0.7376 -0.6522
H -1.6141 0.3428 1.8893
C -0.5476 1.8648 0.8303
H -0.9103 2.4178 2.8301
Cl 2.6344 -0.9312 -0.6707
C -1.2343 0.5429 0.8921
H 0.6784 -1.8288 -2.7926
C 1.0227 -1.8257 -0.8197
H 0.0028 3.6503 1.8006
H -0.1130 2.1393 -0.1222
N 0.8228 -2.4866 -2.0387
C -0.4791 2.6868 1.8747
H 1.5656 -3.1311 -2.2596
O -0.4967 -0.1390 -1.5798
H 1.0334 -2.5053 0.0234
O -0.3060 -0.5383 0.6312
H -2.0405 0.4790 0.1636

Rotational constants (GHz): 2.423, 0.779, 0.663

c1ccc(OC[C@@H]2CCc3ccncc32)cc1, C15H15NO:

32
c1ccc(OC[C@@H]2CCc3ccncc32)cc1 C15H15NO
H -3.4243 3.4833 1.2879
H 1.2334 -2.3095 -4.2065
C 1.0445 -1.6882 -2.1680
H 2.3522 -5.2141 -1.2699
H -0.9987 -1.0096 1.9061
H 1.1580 0.6133 -0.6377
C 0.3412 3.2732 0.6953
C 1.8289 -3.8699 -2.8651
C -0.3280 2.1209 1.0791
H 1.1374 0.7117 1.8471
C 0.1981 0.7242 1.2935
C -1.7021 2.1727 1.2949
H -2.0684 5.4476 0.6165
H 2.0718 -4.5697 -3.6510
H 0.6828 -0.7071 -2.4344
H -0.4995 -0.0192 -0.6118
C -1.5964 4.4822 0.7481
H 1.7958 -3.5965 0.5240
C -0.9436 0.0609 2.0911
C 1.9865 -4.2300 -1.5272
O 0.9353 -1.2527 0.2261
N -0.2782 4.4479 0.5325
C 1.2063 -2.0599 -0.8366
C -2.3601 3.3799 1.1263
C 1.6784 -3.3343 -0.5177
C -2.2243 0.8164 1.6857
H 1.4109 3.2694 0.5205
H -0.7636 0.2088 3.1555
C 1.3593 -2.6028 -3.1739
C 0.4358 0.0450 -0.0441
H -2.9602 0.8596 2.4867
H -2.7094 0.3464 0.8269

Rotational constants (GHz): 1.297, 0.204, 0.192